# Enthalpies of homolysis of COCCBC(C)=O, computed (isolated molecules, 298.15 K, some bonds left out, machine-learned potential, ±1.9 kJ/mol)

bond: radicals formed, enthalpy of homolysis (kJ/mol)
C-O: [CH3] + CC(=O)BCC[O], 353.2
C-O: C[O] + [CH2]CBC(C)=O, 366.9
C-C: [CH2]OC + [CH2]BC(C)=O, 336.8
C-B: [BH]CCOC + C[C]=O, 380.7
C-C: COCCB[C]=O + [CH3], 236.9
C-H: [CH2]OCCBC(C)=O + [H], 403.8
C-H: CO[CH]CBC(C)=O + [H], 367.8
C-H: COC[CH]BC(C)=O + [H], 386.4
C-H: [CH2]C(=O)BCCOC + [H], 402.5